Calculated geometry and vibrations (gas phase, Å, at the energy minimum)

O=C(C[C@@H]1CCCSC1)[C@@H]1CC[C@@H]2CSCC[C@@H]2C1, C16H26OS2:

Vibrational wavenumbers, cm⁻¹: 13, 26, 32, 61, 92, 113, 123, 154, 172, 186, 197, 219, 251, 290, 301, 309, 327, 346, 356, 378, 397, 414, 420, 464, 499, 528, 564, 572, 600, 676, 685, 706, 756, 776, 793, 800, 826, 838, 841, 860, 885, 908, 917, 925, 950, 961, 963, 971, 983, 1007, 1034, 1061, 1065, 1074, 1083, 1090, 1095, 1105, 1109, 1124, 1133, 1149, 1161, 1168, 1178, 1216, 1219, 1230, 1253, 1260, 1266, 1267, 1284, 1299, 1302, 1314, 1319, 1326, 1327, 1340, 1360, 1366, 1369, 1376, 1386, 1387, 1390, 1399, 1406, 1407, 1419, 1453, 1468, 1470, 1484, 1485, 1487, 1490, 1492, 1495, 1499, 1507, 1766, 2996, 3002, 3006, 3012, 3016, 3018, 3028, 3028, 3032, 3034, 3034, 3036, 3046, 3050, 3052, 3062, 3067, 3074, 3076, 3081, 3082, 3086, 3090, 3102, 3107, 3110
Zero-point energy: 250.1 kcal/mol
Entropy at 298.15 K (vibrations below 60 cm^-1 counted as 60): 582.1 J/(mol K)
Rotational constants (GHz): 1.056, 0.100, 0.097

45
O=C(C[C@@H]1CCCSC1)[C@@H]1CC[C@@H]2CSCC[C@@H]2C1
C 0.611 -1.610 2.242
H -1.809 -5.116 2.460
C -2.031 -3.985 0.625
C -0.669 -0.356 0.496
H -0.282 -3.441 2.832
C -1.599 -5.221 1.395
H 2.351 5.514 -1.301
C 0.725 -0.649 1.066
C 1.894 5.235 -2.253
H 0.056 4.749 -0.006
C 1.496 2.869 -1.460
H 0.037 -1.119 3.033
C -0.083 -2.927 1.887
C -0.381 4.476 -0.971
C -1.318 -1.658 0.054
H -2.111 -2.280 1.941
H 1.339 -1.082 0.272
H 1.679 3.509 -3.507
C -0.526 0.631 -0.645
H -2.121 -6.107 1.038
H -0.726 -2.072 -0.765
C -1.429 -2.683 1.184
H -1.265 0.116 1.286
C 2.111 3.757 -2.536
O -0.375 0.264 -1.790
C -0.569 2.097 -0.267
H 1.600 -1.822 2.655
H -0.048 2.232 0.687
H 1.215 0.273 1.385
H -1.623 2.321 -0.061
C 0.795 -3.862 1.062
S 0.143 5.676 -2.214
H 1.959 3.102 -0.494
C -0.017 3.039 -1.326
H -0.479 2.790 -2.284
H -3.121 -3.910 0.625
H 0.855 -3.541 0.022
H 3.185 3.563 -2.596
H 1.718 1.824 -1.681
H 1.808 -3.898 1.463
H -1.723 -4.109 -0.415
H -1.463 4.591 -0.890
H -2.311 -1.467 -0.358
H 2.336 5.857 -3.031
S 0.166 -5.570 1.140

O=C(C[C@@H]1CCCSC1)[C@@H]1CC[C@@H]2CSCC[C@H]2C1, C16H26OS2:

Vibrational wavenumbers, cm⁻¹: 18, 25, 32, 75, 89, 106, 110, 160, 163, 168, 191, 204, 214, 283, 294, 307, 319, 331, 355, 371, 405, 416, 427, 484, 499, 514, 563, 566, 610, 680, 690, 709, 731, 768, 776, 814, 823, 839, 841, 860, 876, 887, 898, 906, 946, 963, 970, 972, 1002, 1008, 1055, 1063, 1071, 1075, 1095, 1098, 1102, 1111, 1114, 1126, 1134, 1138, 1153, 1195, 1199, 1215, 1218, 1232, 1254, 1259, 1274, 1281, 1286, 1295, 1306, 1308, 1317, 1321, 1326, 1330, 1341, 1354, 1365, 1376, 1380, 1383, 1388, 1398, 1400, 1411, 1416, 1449, 1465, 1470, 1473, 1485, 1487, 1490, 1495, 1496, 1505, 1510, 1767, 2986, 3000, 3007, 3015, 3016, 3021, 3027, 3028, 3029, 3032, 3033, 3041, 3046, 3050, 3051, 3056, 3063, 3068, 3070, 3079, 3091, 3095, 3100, 3105, 3108, 3119
Zero-point energy: 250.0 kcal/mol
Entropy at 298.15 K (vibrations below 60 cm^-1 counted as 60): 585.8 J/(mol K)
Rotational constants (GHz): 1.095, 0.098, 0.093

45
O=C(C[C@@H]1CCCSC1)[C@@H]1CC[C@@H]2CSCC[C@H]2C1
H -2.330 0.251 -2.789
H 0.369 1.144 -1.996
C 1.011 -0.991 1.140
C -1.102 1.013 4.214
C -0.875 0.586 1.706
H 0.982 -1.003 -6.397
C 0.148 0.177 0.632
H 1.574 -1.027 -4.017
H 1.668 -1.359 0.350
H -1.814 0.068 1.513
H 1.612 1.684 4.948
C -0.513 -0.250 -0.666
H 1.276 -0.326 -1.789
H -1.009 1.108 6.385
H 0.341 -1.813 1.397
C 0.689 -0.471 -4.335
H -1.069 1.660 1.629
C 0.181 -1.041 -5.655
H 1.010 0.566 -4.492
H 2.824 -0.213 2.052
O -1.567 -0.848 -0.680
H 2.712 0.348 4.656
C -0.374 0.258 3.113
H -1.579 -0.434 5.752
C 0.259 0.056 -1.931
H -1.333 1.337 -3.771
C 1.667 0.654 4.599
H -2.176 1.036 4.018
S 0.772 -0.395 5.765
H 1.999 -1.436 3.010
C -0.348 -0.500 -3.213
H 1.307 1.490 2.681
H -0.092 -2.090 -5.520
C -1.025 -0.281 -6.185
C -0.870 0.377 5.590
C 1.132 0.523 3.170
H -0.769 0.766 -6.363
H 0.817 1.012 0.407
S -2.430 -0.360 -5.055
C 1.840 -0.569 2.365
H -1.375 -0.704 -7.126
H -0.527 -0.810 3.295
H -0.763 2.053 4.217
C -1.597 0.290 -3.593
H -0.652 -1.534 -3.033

O=C(C[C@@H]1CCCSC1)C1CCCCCCC1, C15H26OS:

Vibrational wavenumbers, cm⁻¹: 20, 28, 56, 72, 92, 130, 167, 179, 201, 224, 230, 258, 274, 291, 310, 329, 354, 361, 370, 406, 422, 447, 480, 513, 548, 574, 684, 694, 726, 764, 778, 781, 813, 819, 840, 846, 870, 881, 893, 899, 945, 950, 976, 988, 1004, 1014, 1046, 1064, 1076, 1098, 1102, 1108, 1118, 1121, 1127, 1140, 1148, 1172, 1203, 1216, 1221, 1233, 1260, 1266, 1279, 1292, 1293, 1298, 1307, 1324, 1329, 1332, 1364, 1368, 1376, 1382, 1384, 1390, 1392, 1393, 1400, 1405, 1412, 1415, 1453, 1464, 1470, 1479, 1485, 1490, 1493, 1496, 1498, 1501, 1511, 1527, 1758, 2971, 2999, 3010, 3012, 3015, 3022, 3026, 3028, 3028, 3032, 3036, 3045, 3050, 3050, 3055, 3060, 3066, 3069, 3072, 3076, 3079, 3083, 3091, 3101, 3105, 3112
Zero-point energy: 244.9 kcal/mol
Entropy at 298.15 K (vibrations below 60 cm^-1 counted as 60): 551.6 J/(mol K)
Rotational constants (GHz): 1.102, 0.161, 0.151

43
O=C(C[C@@H]1CCCSC1)C1CCCCCCC1
H -1.966 -2.472 0.900
H 2.081 0.189 -0.298
H -2.088 -3.625 5.289
H 0.098 3.089 -1.540
H -1.914 1.773 -1.735
H 0.329 -0.375 3.854
H -1.757 -1.197 4.929
C -1.212 1.693 -2.565
C -1.482 -3.267 4.457
C -0.927 -1.880 4.739
C 0.929 2.802 -3.510
H 0.578 0.232 1.560
H -0.591 -3.286 1.663
H 0.696 2.115 -4.329
C 0.236 -0.116 -1.339
S -2.568 -3.285 3.015
H 1.207 1.668 -0.570
H 2.482 3.131 -2.075
H 3.417 0.870 -1.973
C -0.080 -1.351 3.585
H 0.053 0.191 -3.441
H 0.776 -2.019 3.435
H 1.084 3.776 -3.977
H 0.604 -1.132 -1.544
C -0.629 -0.287 -0.099
H -0.670 -3.981 4.302
H -1.810 1.755 -3.478
C -0.580 0.303 -2.559
C -0.266 2.897 -2.551
C 2.256 2.405 -2.864
H 0.878 -1.380 0.962
C 2.375 1.003 -2.267
C -1.408 -2.576 1.829
O -1.834 -0.148 -0.132
C 1.490 0.725 -1.041
H -0.863 3.772 -2.813
H -1.683 -0.542 2.400
H -0.318 -1.917 5.646
C 0.077 -0.669 1.190
C -0.844 -1.228 2.268
H 2.186 0.253 -3.039
H 3.045 2.516 -3.611
H -1.386 -0.423 -2.673

O=C(C[C@@H]1CCCS[C@@H]1S(=O)(=O)C1CC1)[C@]12CCN[C@@H]1CCS2, C16H25NO3S3:

Vibrational wavenumbers, cm⁻¹: 9, 29, 35, 57, 78, 85, 107, 110, 124, 141, 157, 174, 194, 204, 225, 231, 248, 264, 275, 284, 302, 326, 348, 375, 397, 411, 426, 444, 460, 473, 490, 523, 545, 564, 594, 618, 676, 680, 712, 719, 724, 767, 784, 793, 812, 821, 833, 840, 861, 872, 897, 914, 916, 928, 936, 947, 959, 976, 977, 1004, 1037, 1053, 1060, 1067, 1071, 1078, 1080, 1097, 1098, 1113, 1115, 1132, 1136, 1151, 1155, 1167, 1204, 1205, 1217, 1220, 1222, 1223, 1251, 1253, 1255, 1263, 1278, 1294, 1300, 1308, 1321, 1330, 1337, 1352, 1356, 1356, 1379, 1388, 1400, 1406, 1416, 1431, 1464, 1472, 1485, 1490, 1491, 1496, 1498, 1504, 1510, 1520, 1719, 3009, 3028, 3029, 3031, 3040, 3062, 3062, 3070, 3071, 3075, 3080, 3086, 3090, 3113, 3120, 3122, 3123, 3133, 3140, 3156, 3158, 3190, 3247, 3259, 3523
Zero-point energy: 252.9 kcal/mol
Entropy at 298.15 K (vibrations below 60 cm^-1 counted as 60): 651.7 J/(mol K)
Rotational constants (GHz): 0.363, 0.146, 0.132

48
O=C(C[C@@H]1CCCS[C@@H]1S(=O)(=O)C1CC1)[C@]12CCN[C@@H]1CCS2
C 2.547 -0.469 -3.872
H -0.204 -5.079 -1.521
S -0.788 -2.853 -1.898
H -3.837 2.614 1.122
H -3.433 4.064 2.042
O 2.331 -1.905 -1.235
C -0.773 3.323 1.247
C -2.305 2.304 2.690
O 1.596 0.414 -0.766
S 1.369 -0.851 -1.418
H 0.470 0.200 -3.366
C 1.544 2.777 1.655
O -1.920 0.719 0.330
H 0.873 4.185 0.129
H 2.109 3.611 2.063
C -0.933 2.017 2.067
H 1.386 -2.696 0.974
H 1.854 -2.556 -3.719
C 1.232 -0.530 -3.133
C 0.314 -2.855 1.105
H -2.864 1.403 2.936
S 0.570 2.059 3.063
C 0.146 -4.157 -1.058
H -0.931 -0.606 -1.245
N -2.025 3.535 0.561
C -0.272 -1.418 -0.934
H 1.204 -4.033 -1.281
C -1.054 0.768 1.187
H 0.537 2.491 -0.248
H 0.463 -4.988 0.883
H -0.695 4.104 2.012
H 0.877 -0.115 1.402
C -0.458 -1.641 0.582
C -0.165 -0.422 1.455
H -1.527 -1.856 0.668
H 1.024 -1.602 -5.042
H 0.131 -2.929 2.179
H -2.164 2.883 3.602
C -0.100 -4.163 0.441
H -1.159 -4.351 0.631
H 2.236 2.027 1.281
H -0.323 -0.697 2.504
H 3.434 -0.698 -3.301
C 0.562 3.231 0.551
H -2.097 2.853 -0.185
H 2.644 0.318 -4.602
C -3.023 3.162 1.590
C 1.594 -1.591 -4.126

O=C(C[C@@H]1CCCS[C@@H]1S(=O)(=O)C1CC1)[C@]12CCN[C@H]1CCS2, C16H25NO3S3:

Vibrational wavenumbers, cm⁻¹: 14, 21, 36, 43, 77, 84, 95, 107, 123, 134, 146, 163, 185, 204, 208, 219, 228, 243, 273, 282, 310, 329, 333, 377, 397, 408, 420, 434, 467, 481, 525, 536, 562, 591, 613, 620, 669, 674, 704, 707, 718, 748, 784, 786, 812, 827, 833, 851, 861, 864, 894, 916, 926, 929, 940, 945, 963, 966, 973, 987, 1023, 1058, 1060, 1068, 1073, 1078, 1094, 1098, 1100, 1112, 1117, 1128, 1134, 1140, 1158, 1167, 1183, 1193, 1204, 1205, 1211, 1221, 1228, 1259, 1265, 1270, 1294, 1304, 1308, 1321, 1330, 1335, 1337, 1354, 1358, 1363, 1364, 1384, 1390, 1399, 1412, 1450, 1460, 1464, 1471, 1478, 1485, 1485, 1492, 1496, 1504, 1516, 1754, 3020, 3032, 3037, 3045, 3049, 3050, 3054, 3055, 3063, 3070, 3080, 3083, 3092, 3102, 3111, 3112, 3116, 3124, 3134, 3157, 3159, 3192, 3249, 3260, 3556
Zero-point energy: 252.6 kcal/mol
Entropy at 298.15 K (vibrations below 60 cm^-1 counted as 60): 658.4 J/(mol K)
Rotational constants (GHz): 0.435, 0.110, 0.100

48
O=C(C[C@@H]1CCCS[C@@H]1S(=O)(=O)C1CC1)[C@]12CCN[C@H]1CCS2
H -0.545 -0.832 -0.054
H -3.148 1.626 -5.406
C -0.240 1.304 0.220
C 0.276 -0.118 0.031
O 1.487 0.166 2.081
C -1.705 2.789 1.672
C 4.293 -2.613 0.685
H 1.984 -4.684 0.529
H 5.217 -2.197 0.291
N 2.230 -3.880 2.458
C -1.997 1.980 -3.557
H -2.463 2.769 2.458
H -3.166 3.152 0.118
O -1.427 -0.203 -2.309
H 2.135 -1.885 3.184
S -1.921 1.119 -2.034
C 1.368 -4.306 1.346
C -2.977 3.099 -3.739
C -1.340 1.361 1.282
H 0.214 1.987 -1.778
H 1.749 -4.039 3.331
C 1.715 -1.983 1.063
H 4.133 -1.063 2.167
H 0.248 -3.110 -0.126
H -2.443 4.625 0.786
S -1.058 3.730 -0.860
C 0.631 -3.052 0.891
H -0.977 0.835 2.164
H 4.333 -3.700 0.638
H 0.839 -0.225 -0.900
H -3.550 3.378 -2.869
C -3.267 1.763 -4.343
H -2.227 0.836 0.921
H -0.824 3.289 2.079
H -0.200 -2.834 1.570
C 2.498 -2.435 2.317
C 3.972 -2.139 2.091
C -0.642 1.989 -1.098
O -3.191 1.267 -1.375
C 1.184 -0.560 1.158
H 0.597 1.905 0.587
H -2.664 3.909 -4.380
C -2.247 3.591 0.501
H -1.055 1.986 -4.086
S 2.914 -2.011 -0.336
H -4.031 1.165 -3.871
H 0.703 -5.106 1.664
H 4.585 -2.647 2.835

O=C(C[C@@H]1CCCSCc2cc[nH]c21)c1ccc2ccccc2c1, C21H21NOS:

Vibrational wavenumbers, cm⁻¹: 14, 17, 45, 59, 88, 100, 116, 134, 154, 182, 195, 214, 231, 241, 250, 299, 326, 354, 375, 386, 395, 421, 452, 459, 476, 484, 522, 539, 582, 607, 614, 624, 642, 661, 670, 691, 715, 734, 752, 753, 759, 777, 785, 798, 819, 844, 859, 861, 875, 880, 889, 913, 914, 927, 948, 964, 976, 999, 999, 1004, 1029, 1038, 1049, 1074, 1079, 1098, 1114, 1145, 1153, 1162, 1172, 1179, 1193, 1203, 1217, 1222, 1256, 1261, 1273, 1281, 1292, 1298, 1306, 1314, 1351, 1354, 1370, 1380, 1384, 1391, 1399, 1426, 1459, 1467, 1470, 1476, 1486, 1492, 1496, 1507, 1509, 1527, 1545, 1621, 1623, 1642, 1675, 1707, 3012, 3028, 3031, 3050, 3051, 3060, 3071, 3074, 3104, 3107, 3134, 3176, 3180, 3181, 3196, 3198, 3208, 3217, 3244, 3271, 3536
Zero-point energy: 234.0 kcal/mol
Entropy at 298.15 K (vibrations below 60 cm^-1 counted as 60): 606.7 J/(mol K)
Rotational constants (GHz): 0.507, 0.104, 0.094

45
O=C(C[C@@H]1CCCSCc2cc[nH]c21)c1ccc2ccccc2c1
C 3.584 -0.296 3.163
C 2.047 -2.109 4.237
H -2.966 -1.730 -0.844
C -0.549 0.706 1.489
C 2.874 -0.452 -0.040
H 0.177 -3.303 4.461
O -1.883 -1.243 1.229
H 0.875 -1.268 -0.076
C -2.759 -0.790 -1.333
H 4.137 -2.221 0.028
C -2.954 0.714 -3.223
H 2.735 -2.537 4.947
C 1.362 -0.312 0.141
S 4.699 -1.175 2.010
C 2.300 -1.009 3.369
C -2.378 3.190 -4.413
H -3.815 -1.264 -3.119
C -1.903 2.921 -3.156
C -3.227 -0.526 -2.589
H -4.023 0.279 -5.045
H -0.926 0.783 2.509
C -1.503 -0.195 0.729
C 1.154 -0.804 2.625
H 1.001 0.397 -0.610
H 3.419 0.714 2.786
C -3.151 2.228 -5.101
C -3.431 1.017 -4.520
H -0.699 -1.796 2.628
N 0.229 -1.730 3.025
C 0.760 -2.523 4.004
H 1.525 1.059 1.762
C -2.179 1.679 -2.533
H 4.155 -0.215 4.087
C 0.911 0.186 1.525
H 2.778 -2.288 1.137
H -2.164 4.139 -4.883
C -1.699 1.378 -1.235
H 3.362 0.483 0.246
H 3.065 -0.576 -1.107
C 3.531 -1.625 0.710
H -0.548 1.705 1.062
C -1.979 0.171 -0.635
H -1.109 2.132 -0.733
H -3.521 2.451 -6.092
H -1.311 3.653 -2.623